Calculated positions (Å), relaxed molecules. Atoms in the order of the SMILES, hydrogens last

atom	x (Å)	y (Å)	z (Å)
C1	-2.163	-1.224	-2.182
C2	-1.206	-0.937	-1.305
O3	-1.231	-1.442	-0.036
C4	-0.130	-1.055	0.782
C5	-0.102	0.427	0.984
C6	0.971	1.190	0.794
C7	0.954	2.657	0.979
C8	0.196	3.528	0.071
O9	-0.280	3.240	1.387
O10	1.081	-1.482	0.254
C11	1.185	-2.896	0.198
H12	-2.108	-0.811	-3.176
H13	-2.994	-1.860	-1.920
H14	-0.358	-0.309	-1.543
H15	-0.338	-1.571	1.724
H16	-1.035	0.872	1.308
H17	1.907	0.743	0.483
H18	1.824	3.085	1.464
H19	0.515	4.549	-0.088
H20	-0.370	3.063	-0.726
H21	2.182	-3.122	-0.168
H22	1.054	-3.330	1.192
H23	0.441	-3.317	-0.478

Bonds of each atom but hydrogen, with their lengths:
C1: C2 1.329, H12 1.078, H13 1.079
C2: C1 1.329, O3 1.366, H14 1.082
O3: C2 1.366, C4 1.425
C4: O3 1.425, C5 1.496, O10 1.388, H15 1.094
C5: C4 1.496, C6 1.330, H16 1.083
C6: C5 1.330, C7 1.479, H17 1.083
C7: C6 1.479, C8 1.469, O9 1.424, H18 1.084
C8: C7 1.469, O9 1.429, H19 1.081, H20 1.082
O9: C7 1.424, C8 1.429
O10: C4 1.388, C11 1.419
C11: O10 1.419, H21 1.086, H22 1.092, H23 1.090

Double bonds: C1=C2, C5=C6

C4 [C@H]: H15, C5, O10 anticlockwise seen from O3
C5=C6 E: C4 and C7 on opposite sides

SMILES: C=CO[C@H](/C=C/[C@H]1CO1)OC


atom	x (Å)	y (Å)	z (Å)
O1	-0.800	2.796	-0.820
C2	0.129	2.210	-0.357
O3	1.095	2.833	0.364
C4	2.106	1.908	0.774
C5	1.455	0.529	0.671
C6	2.467	-0.560	0.433
F7	1.904	-1.768	0.409
F8	3.393	-0.564	1.403
F9	3.115	-0.399	-0.728
C10	0.443	0.720	-0.462
C11	-0.768	-0.168	-0.416
C12	-0.866	-1.261	-1.273
C13	-1.962	-2.114	-1.207
C14	-2.970	-1.877	-0.281
C15	-2.881	-0.785	0.575
C16	-1.786	0.066	0.507
H17	2.960	1.999	0.103
H18	2.408	2.166	1.783
H19	0.931	0.282	1.595
H20	0.954	0.593	-1.422
H21	-0.078	-1.447	-1.992
H22	-2.026	-2.958	-1.877
H23	-3.824	-2.537	-0.231
H24	-3.667	-0.591	1.291
H25	-1.735	0.926	1.163

Bonds of each atom but hydrogen, with their lengths:
O1: C2 1.192
C2: O1 1.192, O3 1.357, C10 1.526
O3: C2 1.357, C4 1.430
C4: O3 1.430, C5 1.528, H17 1.090, H18 1.084
C5: C4 1.528, C6 1.506, C10 1.531, H19 1.091
C6: C5 1.506, F7 1.333, F8 1.341, F9 1.339
F7: C6 1.333
F8: C6 1.341
F9: C6 1.339
C10: C2 1.526, C5 1.531, C11 1.502, H20 1.095
C11: C10 1.502, C12 1.392, C16 1.394
C12: C11 1.392, C13 1.390, H21 1.083
C13: C12 1.390, C14 1.389, H22 1.080
C14: C13 1.389, C15 1.390, H23 1.080
C15: C14 1.390, C16 1.388, H24 1.081
C16: C11 1.394, C15 1.388, H25 1.083

Double bond: O1=C2
Aromatic bonds: C11:C12, C11:C16, C12:C13, C13:C14, C14:C15, C15:C16

C5 [C@H]: H19, C6, C10 anticlockwise seen from C4

SMILES: O=C1OC[C@H](C(F)(F)F)[C@H]1c1ccccc1


atom	x (Å)	y (Å)	z (Å)
C1	0.943	-3.842	-1.527
O2	0.649	-2.725	-0.702
C3	0.587	-1.548	-1.362
C4	0.249	-0.399	-0.758
C5	-0.095	-0.332	0.657
N6	-0.423	0.692	1.354
C7	-0.489	1.981	0.764
C8	-0.105	3.122	1.670
C9	-1.546	2.891	1.334
H10	1.029	-4.699	-0.869
H11	1.886	-3.695	-2.055
H12	0.143	-4.013	-2.247
H13	0.839	-1.584	-2.416
H14	0.248	0.485	-1.375
H15	-0.071	-1.278	1.187
H16	-0.264	2.104	-0.287
H17	0.229	2.844	2.656
H18	0.397	3.965	1.220
H19	-2.171	2.458	2.099
H20	-2.033	3.575	0.656

Bonds of each atom but hydrogen, with their lengths:
C1: O2 1.419, H10 1.084, H11 1.091, H12 1.090
O2: C1 1.419, C3 1.351
C3: O2 1.351, C4 1.341, H13 1.084
C4: C3 1.341, C5 1.458, H14 1.078
C5: C4 1.458, N6 1.281, H15 1.085
N6: C5 1.281, C7 1.419
C7: N6 1.419, C8 1.507, C9 1.507, H16 1.082
C8: C7 1.507, C9 1.498, H17 1.078, H18 1.079
C9: C7 1.507, C8 1.498, H19 1.079, H20 1.079

Double bonds: C3=C4, C5=N6

C3=C4 Z: O2 and C5 on the same side
C5=N6 Z: C4 and C7 on the same side

SMILES: CO/C=C\C=N/C1CC1